Calculated isomers (gas phase, 298.15 K)

C20H23NO2S (±4 kJ/mol):

{"isomer": "O=S(=O)(N[C@H]1CCc2ccccc2C1)[C@@H]1CCCc2ccccc21", "enthalpy_above_the_lowest_of_these_kj_per_mol": 0.0}
{"isomer": "CC(=O)[C@H]1CCC[C@@H](NC(=O)c2ccc3ccccc3c2)SCC1", "enthalpy_above_the_lowest_of_these_kj_per_mol": 1.7}

C6H14BNO3 (±0.9 kJ/mol):

{"isomer": "CC(C)(C)C/C(=N\\O)B(O)O", "enthalpy_above_the_lowest_of_these_kj_per_mol": 0.0}
{"isomer": "CC(C)(C)C/C(=N/O)B(O)O", "enthalpy_above_the_lowest_of_these_kj_per_mol": 5.6}

C13H18N2O5S2 (±4 kJ/mol):

{"isomer": "COC(=O)NC(=O)N1C[C@H](C)CC[C@@H]1S(=O)(=O)c1ccsc1", "enthalpy_above_the_lowest_of_these_kj_per_mol": 0.0}
{"isomer": "C#C[C@]1(O)C[C@]2(N(C)C[C@@H](O)C=O)SCSC[C@]2(NC=O)O1", "enthalpy_above_the_lowest_of_these_kj_per_mol": 304.8}

C6H10F2O2S (±0.9 kJ/mol):

{"isomer": "CO[C@H]1C[C@](S)(C(F)F)CO1", "enthalpy_above_the_lowest_of_these_kj_per_mol": 0.0}
{"isomer": "CO[C@H]1C[C@@](S)(C(F)F)CO1", "enthalpy_above_the_lowest_of_these_kj_per_mol": 0.3}

C6H9ClN2O3 (±2 kJ/mol):

{"isomer": "CC(=O)NCC(=O)O/N=C/CCl", "enthalpy_above_the_lowest_of_these_kj_per_mol": 0.0}
{"isomer": "CC(=O)N[C@H]1CC[C@@]1(Cl)[N+](=O)[O-]", "enthalpy_above_the_lowest_of_these_kj_per_mol": 172.3}

C11H11NO3 (±3 kJ/mol):

{"isomer": "C=CCOC(=O)c1cccc(C(N)=O)c1", "enthalpy_above_the_lowest_of_these_kj_per_mol": 0.0}
{"isomer": "CC(=O)C(O)(O)Cc1ccc(C#N)cc1", "enthalpy_above_the_lowest_of_these_kj_per_mol": 21.2}
{"isomer": "COC(=O)CC(=O)/C=C/c1ccncc1", "enthalpy_above_the_lowest_of_these_kj_per_mol": 80.9}
{"isomer": "CC(=O)/C=C(\\C)c1ccc([N+](=O)[O-])cc1", "enthalpy_above_the_lowest_of_these_kj_per_mol": 316.0}
{"isomer": "C=C(C)C(=O)Cc1ccc([N+](=O)[O-])cc1", "enthalpy_above_the_lowest_of_these_kj_per_mol": 325.9}
{"isomer": "C=CCC(=O)Cc1ccc([N+](=O)[O-])cc1", "enthalpy_above_the_lowest_of_these_kj_per_mol": 344.7}
{"isomer": "O=[N+]([O-])c1ccc(/C=C/C=C/CO)cc1", "enthalpy_above_the_lowest_of_these_kj_per_mol": 380.5}
{"isomer": "O=[N+]([O-])c1ccc(CC=C=CCO)cc1", "enthalpy_above_the_lowest_of_these_kj_per_mol": 451.8}

C15H19N5O (±1.3 kJ/mol):

{"isomer": "Cc1c(C#N)ccc(CN)c1/C=N/O/C=N/[C@H]1CCCN1", "enthalpy_above_the_lowest_of_these_kj_per_mol": 0.0}
{"isomer": "Cc1c(C#N)ccc(CN)c1/C=N\\O/C=N/[C@H]1CCCN1", "enthalpy_above_the_lowest_of_these_kj_per_mol": 3.0}
{"isomer": "Cc1c(C#N)ccc(CN)c1/C=N\\O/C=N\\[C@H]1CCCN1", "enthalpy_above_the_lowest_of_these_kj_per_mol": 4.2}
{"isomer": "Cc1c(C#N)ccc(CN)c1/C=N/O/C=N\\[C@H]1CCCN1", "enthalpy_above_the_lowest_of_these_kj_per_mol": 6.6}

C10H19N5OSi (±3 kJ/mol):

{"isomer": "C[Si](C)(C)N(C(=O)c1ncn[nH]1)[C@H]1CCNC1", "enthalpy_above_the_lowest_of_these_kj_per_mol": 0.0}
{"isomer": "C[Si](C)(C)N(C(=O)c1nnn[nH]1)C1CCCC1", "enthalpy_above_the_lowest_of_these_kj_per_mol": 70.6}
{"isomer": "CC(=O)N[C@H](N(C)C)[Si](C)(C)c1cnnnc1", "enthalpy_above_the_lowest_of_these_kj_per_mol": 249.1}